**Tautomeric equilibria, computed (isolated molecules, 298.15 K, ±1.9 kJ/mol)**

{"tautomer_a": "O=[N+]([O-])c1ccc(O)nc1", "tautomer_b": "O=C1C=CC(=[N+]([O-])O)C=N1", "delta_h_a_to_b_kj_per_mol": 107, "delta_g_a_to_b_kj_per_mol": 105}
{"tautomer_a": "O=[N+]([O-])c1ccc(O)nc1", "tautomer_b": "O=C1C=CC([N+](=O)[O-])C=N1", "delta_h_a_to_b_kj_per_mol": 123, "delta_g_a_to_b_kj_per_mol": 119}
{"tautomer_a": "O=[N+]([O-])c1ccc(O)nc1", "tautomer_b": "O=c1ccc([N+](=O)[O-])c[nH]1", "delta_h_a_to_b_kj_per_mol": 2, "delta_g_a_to_b_kj_per_mol": 2}
{"tautomer_a": "O=[N+]([O-])c1ccc(S)cn1", "tautomer_b": "O=[N+]([O-])C1=NCC(=S)C=C1", "delta_h_a_to_b_kj_per_mol": 109, "delta_g_a_to_b_kj_per_mol": 109}